Calculated reaction energies (isolated molecules, 298.15 K, ±2 kJ/mol)

| reaction | type | ΔH (kJ/mol) |
| --- | --- | --- |
| CS(=O)C=CCBr + Cl → CS(=O)CC(Cl)CBr | addition of hydrogen chloride to the C=C bond | -64.3 |
| CS(=O)C=CCBr + O → CS(=O)C(O)CCBr | addition of water to the C=C bond | -63.6 |
| CS(=O)C=CCBr + [H][H] → CS(=O)CCCBr | hydrogenation of the C=C bond | -130.5 |
| CS(=O)C=CCBr + O → CS(=O)CC(O)CBr | addition of water to the C=C bond | -61.9 |
| CS(=O)C=CCBr + ClCl → O=S(C=CCBr)CCl + Cl | chlorination of a saturated carbon | -104.3 |
| CS(=O)C=CCBr + Cl → CS(=O)C=CCCl + Br | exchange of bromine for chlorine | 7.9 |
| CS(=O)C=CCBr + Cl → CS(=O)C(Cl)CCBr | addition of hydrogen chloride to the C=C bond | -64.0 |
| CS(=O)C=CCBr + N → CS(=O)C=CCN + Br | exchange of bromine for amino | 16.2 |
| C=CCOC=CCCO + O → CC(O)COC=CCCO | addition of water to the C=C bond | -61.0 |
| C=CCOC=CCCO + C=CC=C → OCCC=COCC1CC=CCC1 | Diels-Alder reaction with 1,3-butadiene | -173.3 |
| C=CCOC=CCCO + ClCl → C=CC(Cl)OC=CCCO + Cl | chlorination of a saturated carbon | -130.7 |
| C=CCOC=CCCO + O → C=CCOC(O)CCCO | addition of water to the C=C bond | -69.6 |
| C=CCOC=CCCO → C=CC=COCC=C + O | loss of water | 17.1 |
| C=CCOC=CCCO + C → C=CC + COC=CCCO | exchange of groups with methane | 10.4 |
| C=CCOC=CCCO + ClCl → C=CCOC=CCC(O)Cl + Cl | chlorination of a saturated carbon | -152.4 |
| C=CCOC=CCCO + Cl → C=CCOCC(Cl)CCO | addition of hydrogen chloride to the C=C bond | -56.5 |
| CCSC1CCCC1O → CCSC1=CCCC1 + O | loss of water | 34.8 |
| CCSC1CCCC1O → CCSC1CCCC1=O + [H][H] | loss of hydrogen from the alcohol | 55.4 |
| CCSC1CCCC1O + C → CC + CSC1CCCC1O | exchange of groups with methane | 12.9 |
| CCSC1CCCC1O → CCSC1C=CCC1 + O | loss of water | 43.8 |
| CCSC1CCCC1O + ClCl → CCSC1CCC(Cl)C1O + Cl | chlorination of a saturated carbon | -132.0 |
| CCSC1CCCC1O + ClCl → CC(Cl)SC1CCCC1O + Cl | chlorination of a saturated carbon | -122.1 |
| CCSC1CCCC1O + OO → CCS(=O)C1CCCC1O + O | oxidation of the sulfur atom with hydrogen peroxide | -225.1 |
| CC#CC=CB(O)O + C=CC=C → CC#CC1CC=CCC1B(O)O | Diels-Alder reaction with 1,3-butadiene | -139.8 |
| CC#CC=CB(O)O + Cl → CC#CC(Cl)CB(O)O | addition of hydrogen chloride to the C=C bond | -34.0 |
| CC#CC=CB(O)O + O → CC#CC(O)CB(O)O | addition of water to the C=C bond | -23.2 |
| CC#CC=CB(O)O + BrBr → CC#CC(Br)C(Br)B(O)O | addition of bromine to the C=C bond | -81.4 |
| CC#CC=CB(O)O + O → CC#CCC(O)B(O)O | addition of water to the C=C bond | -18.3 |
| CC#CC=CB(O)O + [H][H] → CC#CCCB(O)O | hydrogenation of the C=C bond | -102.1 |
| CC#CC=CB(O)O + Br → CC#CC(Br)CB(O)O | addition of hydrogen bromide to the C=C bond | -43.2 |
| CC#CC=CB(O)O + Br → CC#CCC(Br)B(O)O | addition of hydrogen bromide to the C=C bond | -43.1 |
| C#CCC(C)CC(N)=O + C → C#CCC + CCCC(N)=O | exchange of groups with methane | 24.6 |
| C#CCC(C)CC(N)=O + C → C#CCCC + CCC(N)=O | exchange of groups with methane | 24.3 |
| C#CCC(C)CC(N)=O + ClCl → C#CC(Cl)C(C)CC(N)=O + Cl | chlorination of a saturated carbon | -112.0 |
| C#CCC(C)CC(N)=O + ClCl → C#CCC(C)C(Cl)C(N)=O + Cl | chlorination of a saturated carbon | -121.6 |
| C#CCC(C)CC(N)=O + O → C#CCC(C)CC(=O)O + N | hydrolysis of the C(=O)-N bond | 4.7 |
| C#CCC(C)CC(N)=O + [H][H] → C=CCC(C)CC(N)=O | hydrogenation of the C#C bond to C=C | -162.4 |
| NC(=O)N1CCCO1 + ClCl → NC(=O)N1OCCC1Cl + Cl | chlorination of a saturated carbon | -121.9 |
| NC(=O)N1CCCO1 + ClCl → NC(=O)N1CCC(Cl)O1 + Cl | chlorination of a saturated carbon | -136.6 |
| NC(=O)N1CCCO1 + O → N + O=C(O)N1CCCO1 | hydrolysis of the C(=O)-N bond | 17.2 |
| OC(CF)C(O)CCl + C → CC(O)CF + OCCCl | exchange of groups with methane | 24.2 |
| OC(CF)C(O)CCl → C=C(O)C(O)CF + Cl | loss of hydrogen chloride | 46.3 |
| OC(CF)C(O)CCl → OC(C=CCl)CF + O | loss of water | 55.9 |
| OC(CF)C(O)CCl → O=C(CCl)C(O)CF + [H][H] | loss of hydrogen from the alcohol | 85.7 |
| OC(CF)C(O)CCl → O=C(CF)C(O)CCl + [H][H] | loss of hydrogen from the alcohol | 79.8 |
| OC(CF)C(O)CCl + C → CC(O)C(O)CCl + CF | exchange of groups with methane | 20.3 |
| OC(CF)C(O)CCl + ClCl → OC(CF)C(O)C(Cl)Cl + Cl | chlorination of a saturated carbon | -105.8 |
| OC(CF)C(O)CCl → OC(C=CF)CCl + O | loss of water | 52.3 |
| CSC(=O)CCCl + O → CSC(=O)CCO + Cl | exchange of chlorine for hydroxyl | 15.5 |
| CSC(=O)CCCl + ClCl → CSC(=O)C(Cl)CCl + Cl | chlorination of a saturated carbon | -109.1 |
| CSC(=O)CCCl + C → CCCCl + CSC=O | exchange of groups with methane | 36.4 |
| CSC(=O)CCCl + C → CCC(=O)SC + CCl | exchange of groups with methane | 15.1 |
| CSC(=O)CCCl + OO → CS(=O)C(=O)CCCl + O | oxidation of the sulfur atom with hydrogen peroxide | -171.6 |
| CSC(=O)CCCl + ClCl → CSC(=O)CC(Cl)Cl + Cl | chlorination of a saturated carbon | -111.1 |
| CSC(=O)CCCl → C=CC(=O)SC + Cl | loss of hydrogen chloride | 57.6 |
| O=C(O)NC1CO1 + O → O=C(O)NC(O)CO | opening of the epoxide with water | -113.1 |
| O=C(O)NC1CO1 + ClCl → O=C(O)NC1(Cl)CO1 + Cl | chlorination of a saturated carbon | -118.4 |
| O=C(O)NC1CO1 + CO → COC(=O)NC1CO1 + O | esterification with methanol | -18.8 |
| O=C(O)NC1CO1 + ClCl → O=C(O)NC1OC1Cl + Cl | chlorination of a saturated carbon | -130.7 |
| O=C(O)NC1CO1 + O → NC1CO1 + O=C(O)O | hydrolysis of the C(=O)-N bond | 20.5 |
| O=C(O)NC1CO1 + CN → CNC(=O)NC1CO1 + O | condensation of the acid with methylamine | -19.4 |
| CC#Cc1cccs1 + C → C#Cc1cccs1 + CC | exchange of groups with methane | 31.5 |
| CC#Cc1cccs1 + ClCl → ClCC#Cc1cccs1 + Cl | chlorination of a saturated carbon | -99.7 |
| CC#Cc1cccs1 + O[N+](=O)[O-] → CC#Cc1sccc1[N+](=O)[O-] + O | nitration of the aromatic ring with nitric acid | -112.5 |
| CC#Cc1cccs1 + ClCl → CC#Cc1sccc1Cl + Cl | chlorination of the aromatic ring | -116.0 |
| CC#Cc1cccs1 + [H][H] → CC=Cc1cccs1 | hydrogenation of the C#C bond to C=C | -167.5 |
| CC#Cc1cccs1 + ClCl → CC#Cc1ccc(Cl)s1 + Cl | chlorination of the aromatic ring | -105.9 |
| CC#Cc1cccs1 + O[N+](=O)[O-] → CC#Cc1ccc([N+](=O)[O-])s1 + O | nitration of the aromatic ring with nitric acid | -111.1 |
| FC(F)(F)C=CS + C → C=CS + CC(F)(F)F | exchange of groups with methane | -0.4 |
| FC(F)(F)C=CS + BrBr → FC(F)(F)C(Br)C(S)Br | addition of bromine to the C=C bond | -80.5 |
| FC(F)(F)C=CS + C=CC=C → FC(F)(F)C1CC=CCC1S | Diels-Alder reaction with 1,3-butadiene | -169.4 |
| FC(F)(F)C=CS + Br → FC(F)(F)C(Br)CS | addition of hydrogen bromide to the C=C bond | -57.8 |
| FC(F)(F)C=CS + O → OC(S)CC(F)(F)F | addition of water to the C=C bond | -47.9 |
| FC(F)(F)C=CS + Cl → FC(F)(F)C(Cl)CS | addition of hydrogen chloride to the C=C bond | -50.2 |
| FC(F)(F)C=CS + C → CC=CS + FC(F)F | exchange of groups with methane | 25.6 |
| FC(F)(F)C=CS + Cl → FC(F)(F)CC(S)Cl | addition of hydrogen chloride to the C=C bond | -49.1 |
| OB(O)CCCCl + C → CCB(O)O + CCCl | exchange of groups with methane | 15.1 |
| OB(O)CCCCl + C → CB(O)O + CCCCl | exchange of groups with methane | 4.4 |
| OB(O)CCCCl + ClCl → OB(O)CC(Cl)CCl + Cl | chlorination of a saturated carbon | -128.4 |
| OB(O)CCCCl → C=CCB(O)O + Cl | loss of hydrogen chloride | 56.8 |
| OB(O)CCCCl + ClCl → OB(O)CCC(Cl)Cl + Cl | chlorination of a saturated carbon | -116.6 |
| OB(O)CCCCl + O → OCCCB(O)O + Cl | exchange of chlorine for hydroxyl | 16.8 |